Interaction energies, calculated (isolated molecules, molecules kept rigid in the shapes that they have in contact, zero with the same shapes far apart, machine-learned potential, ±0.004 eV):

Nc1ccccc1 and C1CCCC1, C···C:

distance (Å)  energy (eV)
3.25          -0.078
3.45          -0.164
3.65          -0.183
3.85          -0.172
4.05          -0.150
4.35          -0.114
4.65          -0.083
5.15          -0.048
5.65          -0.029
6.65          -0.011
7.65          -0.005
9.65          -0.001

c1ccccc1 and CBr, C···Br:

distance (Å)  energy (eV)
3.40          -0.073
3.60          -0.131
3.80          -0.145
4.00          -0.137
4.20          -0.121
4.50          -0.094
4.80          -0.071
5.30          -0.044
5.80          -0.028
6.80          -0.012
7.80          -0.006
9.80          -0.002

O[C@@H]1C=N1 and Oc1ccccc1, H···O:

distance (Å)  energy (eV)
1.63          -0.189
1.83          -0.346
2.03          -0.381
2.23          -0.362
2.43          -0.322
2.73          -0.253
3.03          -0.192
3.53          -0.119
4.03          -0.074
5.03          -0.031
6.03          -0.015
8.03          -0.005

C[N+](=O)[O-] and O=CC=O, O···C:

distance (Å)  energy (eV)
2.63          -0.118
2.83          -0.227
3.03          -0.252
3.23          -0.238
3.43          -0.210
3.73          -0.163
4.03          -0.123
4.53          -0.077
5.03          -0.049
6.03          -0.023
7.03          -0.013
9.03          -0.005